Calculated positions (pm), relaxed positions (pm), forces (nN, ±0.014) and work on the way back, half of force times distance (zJ), distorted molecules. Atoms in the order of the SMILES, hydrogens last

COCCC(=O)OC(=O)CC#N

atom x y z x0 y0 z0 Fx Fy Fz work
C1 -110.8 -104.0 -238.2 -113.0 -97.6 -235.8 -4.289 3.230 2.776 18
O2 1.8 -56.2 -168.2 1.0 -52.5 -165.5 0.538 -2.070 -0.158 -4
C3 7.4 79.7 -164.8 6.5 87.8 -161.8 -1.442 1.713 4.431 14
C4 125.3 127.6 -88.4 126.2 128.4 -77.0 0.436 2.433 6.854 40
C5 96.0 95.1 76.6 101.4 97.3 67.4 6.646 -5.625 -14.427 78
O6 44.3 165.0 145.6 50.8 170.5 147.6 -6.369 9.262 9.214 14
O7 135.7 -30.8 110.1 145.4 -28.8 99.8 2.895 -0.668 -1.233 20
C8 105.7 -78.0 228.5 108.5 -87.3 218.8 7.331 -11.163 5.745 34
O9 185.0 -168.0 290.6 186.1 -156.4 276.5 -6.320 8.582 -5.525 85
C10 -31.3 -63.3 275.2 -34.0 -67.2 268.0 -0.182 1.038 -2.597 8
C11 -124.2 -52.1 167.1 -134.4 -55.4 162.9 -14.874 1.956 -15.522 105
N12 -216.4 -39.3 69.8 -214.5 -46.4 80.0 12.930 -1.838 13.748 89
H13 -211.3 -63.1 -179.4 -204.6 -65.3 -186.0 3.670 -1.728 -2.290 22
H14 -115.0 -55.5 -337.6 -112.3 -60.7 -338.7 0.099 -1.409 0.219 4
H15 -111.7 -212.2 -229.7 -108.9 -206.1 -236.6 0.179 0.203 -0.893 4
H16 26.6 127.0 -253.2 18.9 128.5 -262.9 -0.631 1.303 -5.223 29
H17 -82.0 124.4 -114.5 -85.9 129.0 -119.7 0.311 -0.545 -1.072 1
H18 138.6 244.7 -92.2 141.1 235.9 -84.7 -0.772 -3.844 0.055 16
H19 216.1 80.7 -119.3 214.5 75.6 -112.0 0.955 -0.619 -0.213 0
H20 -61.1 -145.7 327.3 -56.7 -152.4 331.5 -0.616 -3.234 3.229 16
H21 -38.2 26.7 324.5 -36.1 23.4 328.3 -0.500 3.020 2.883 0

Sum of the work: 593 zJ. Energy above the relaxed shape: 666 zJ

O=[N+]([O-])c1ccc(/C=C/Br)cc1

atom x y z x0 y0 z0 Fx Fy Fz work
O1 174.8 -176.1 -307.5 171.9 -192.0 -307.5 -4.402 -3.761 -20.969 36
N2 219.7 -173.4 -208.4 213.5 -167.1 -195.4 2.899 6.143 24.059 167
O3 319.3 -209.5 -146.5 323.7 -198.9 -153.1 2.495 -2.629 -3.542 3
C4 134.7 -93.0 -111.5 124.6 -93.6 -104.7 -5.107 0.318 3.232 37
C5 173.5 -69.6 27.7 169.2 -62.7 22.5 0.589 0.258 -5.050 13
C6 84.0 8.2 102.5 84.1 6.7 107.3 13.996 -5.666 3.396 13
C7 -29.2 52.8 73.8 -44.0 44.8 66.0 -11.158 -0.150 -11.456 128
C8 -115.5 102.1 163.7 -128.6 117.5 161.2 -15.171 6.257 -6.182 155
C9 -251.6 159.1 110.9 -252.5 160.1 136.7 18.677 -0.726 25.669 322
Br10 -362.5 243.6 260.1 -353.2 252.2 265.5 1.701 -1.160 -2.305 -3
C11 -88.2 25.6 -55.3 -85.4 11.7 -63.7 4.379 -6.415 -7.991 84
C12 -5.9 -65.5 -157.2 -1.7 -57.4 -149.5 3.617 5.875 10.852 73
H13 277.8 -97.3 64.0 268.2 -92.7 53.4 -2.923 0.568 -0.874 20
H14 117.9 26.9 200.4 117.2 31.7 207.1 0.686 0.363 2.080 8
H15 -85.7 140.6 248.8 -85.3 137.0 258.5 1.715 2.260 7.205 31
H16 -304.7 156.7 41.5 -305.5 146.2 43.8 -12.188 -1.433 -17.879 -8
H17 -187.7 44.0 -104.7 -183.7 39.9 -98.5 1.625 0.446 2.433 10
H18 -33.3 -91.2 -253.2 -32.3 -83.6 -249.5 -1.429 -0.546 -2.678 -8

Sum of the work: 1081 zJ. Energy above the relaxed shape: 1101 zJ

CO/C=C/COO

atom x y z x0 y0 z0 Fx Fy Fz work
C1 196.4 97.9 115.9 196.8 95.9 115.4 -1.120 -0.379 -0.949 0
O2 122.6 156.2 7.0 125.4 156.0 9.0 1.711 1.434 1.935 4
C3 31.9 80.6 -51.1 34.4 77.8 -52.1 -0.116 -1.976 -0.246 3
C4 3.2 -47.2 -25.4 3.5 -49.6 -25.0 0.526 -1.948 1.918 3
C5 -97.9 -121.7 -102.2 -101.6 -120.3 -103.6 -2.687 0.671 -0.499 6
O6 -221.2 -149.0 -24.0 -219.7 -145.6 -27.4 2.052 -0.256 -1.069 3
O7 -284.4 -22.9 -8.2 -285.6 -18.4 -9.4 -0.147 1.068 1.025 2
H8 264.7 171.2 152.8 265.2 171.4 152.6 0.359 0.862 0.062 0
H9 130.4 64.9 196.1 129.0 65.1 195.1 -0.218 0.120 -0.068 0
H10 251.3 12.7 78.9 252.9 9.2 80.3 0.343 -0.536 -0.143 1
H11 -13.9 129.1 -133.8 -14.9 131.5 -132.1 -0.643 0.789 -0.785 1
H12 48.4 -106.1 57.1 51.6 -104.1 55.0 -0.212 1.196 -0.908 2
H13 -69.5 -222.3 -131.1 -69.5 -220.5 -132.2 0.416 -0.015 -0.115 0
H14 -129.7 -61.6 -190.0 -128.4 -64.5 -193.4 0.239 -0.888 0.494 1
H15 -237.1 12.2 69.6 -239.3 16.0 68.0 -0.502 -0.144 -0.650 1

Sum of the work: 26 zJ. Energy above the relaxed shape: 26 zJ